**Calculated vibrations (isolated molecules, harmonic)**

**C1CN[C@H]2C[C@H]3CCC[C@@]32C1, C10H17N**

Harmonic vibrations (cm^-1): 141, 155, 203, 215, 311, 317, 398, 410, 460, 478, 531, 582, 611, 668, 732, 748, 774, 825, 857, 871, 881, 899, 916, 939, 954, 991, 1006, 1030, 1043, 1067, 1073, 1093, 1120, 1143, 1181, 1189, 1196, 1217, 1234, 1241, 1242, 1256, 1266, 1286, 1301, 1312, 1323, 1343, 1364, 1374, 1388, 1412, 1442, 1483, 1486, 1489, 1499, 1500, 1506, 1518, 1520, 2984, 3014, 3026, 3030, 3042, 3059, 3064, 3068, 3070, 3074, 3087, 3088, 3092, 3103, 3120, 3144, 3522
Zero-point energy: 679.5 kJ/mol
Entropy at 298.15 K (vibrations below 60 cm^-1 counted as 60): 381.9 J/(mol K)
Rotational constants (GHz): 2.062, 0.962, 0.827

**C1CN[C@H]2C[C@@H]3CCC[C@]32C1, C10H17N**

Harmonic vibrations (cm^-1): 104, 151, 189, 232, 266, 310, 376, 428, 482, 491, 542, 593, 602, 636, 734, 769, 798, 816, 846, 871, 892, 916, 928, 944, 961, 981, 1014, 1018, 1040, 1051, 1079, 1102, 1116, 1140, 1167, 1189, 1204, 1219, 1229, 1241, 1243, 1261, 1280, 1292, 1300, 1316, 1328, 1342, 1363, 1376, 1389, 1427, 1482, 1485, 1488, 1495, 1509, 1510, 1516, 1523, 1532, 2980, 3023, 3032, 3034, 3036, 3048, 3054, 3066, 3069, 3078, 3079, 3092, 3096, 3102, 3120, 3135, 3491
Zero-point energy: 679.9 kJ/mol
Entropy at 298.15 K (vibrations below 60 cm^-1 counted as 60): 385.7 J/(mol K)
Rotational constants (GHz): 1.922, 1.001, 0.794

**CC(C)(C)c1cnccc1C(=O)O, C10H13NO2**

Harmonic vibrations (cm^-1): 50, 75, 95, 151, 176, 217, 244, 266, 280, 305, 336, 361, 371, 382, 411, 475, 545, 559, 603, 628, 642, 723, 765, 793, 810, 857, 867, 946, 951, 956, 966, 994, 1050, 1058, 1071, 1110, 1155, 1191, 1225, 1243, 1245, 1260, 1295, 1336, 1377, 1403, 1404, 1434, 1441, 1486, 1496, 1498, 1515, 1520, 1531, 1536, 1594, 1631, 1808, 3032, 3035, 3041, 3101, 3107, 3114, 3117, 3148, 3155, 3180, 3208, 3216, 3757
Zero-point energy: 567.8 kJ/mol
Entropy at 298.15 K (vibrations below 60 cm^-1 counted as 60): 455.1 J/(mol K)
Rotational constants (GHz): 0.933, 0.874, 0.531

**Cc1ccc(C2CC2)s1, C8H10S**

Harmonic vibrations (cm^-1): 40, 99, 104, 161, 221, 297, 345, 412, 484, 541, 589, 657, 691, 750, 794, 811, 836, 881, 900, 936, 988, 1053, 1058, 1063, 1074, 1082, 1132, 1160, 1198, 1205, 1229, 1259, 1359, 1402, 1419, 1472, 1489, 1502, 1512, 1550, 1606, 3041, 3106, 3128, 3148, 3153, 3157, 3201, 3217, 3236, 3249
Zero-point energy: 412.7 kJ/mol
Entropy at 298.15 K (vibrations below 60 cm^-1 counted as 60): 392.5 J/(mol K)
Rotational constants (GHz): 3.833, 0.864, 0.743

**CC(=O)N1CCCCS[C@H]1[C@H](C)CN(C)[C@]1(NN)[C@@H](Cl)C[C@]1(S)Br, C15H28BrClN4OS2**

Harmonic vibrations (cm^-1): 14, 26, 36, 53, 64, 73, 83, 100, 113, 120, 135, 148, 151, 158, 172, 185, 197, 200, 208, 213, 221, 238, 252, 270, 277, 278, 280, 294, 316, 330, 343, 358, 366, 392, 394, 405, 419, 448, 460, 494, 508, 523, 577, 593, 610, 629, 650, 691, 722, 740, 758, 783, 794, 826, 849, 864, 883, 888, 903, 922, 936, 945, 960, 967, 986, 997, 1010, 1019, 1032, 1056, 1080, 1083, 1090, 1096, 1115, 1118, 1125, 1145, 1153, 1156, 1169, 1181, 1202, 1206, 1237, 1243, 1246, 1271, 1272, 1282, 1291, 1307, 1315, 1319, 1327, 1330, 1355, 1375, 1387, 1388, 1396, 1402, 1406, 1413, 1422, 1440, 1464, 1471, 1474, 1475, 1482, 1487, 1491, 1491, 1498, 1502, 1504, 1511, 1513, 1520, 1675, 1718, 2690, 2992, 3007, 3026, 3028, 3035, 3037, 3047, 3052, 3055, 3066, 3068, 3073, 3086, 3096, 3102, 3107, 3112, 3125, 3132, 3134, 3147, 3153, 3170, 3173, 3452, 3486, 3573
Zero-point energy: 1140.9 kJ/mol
Entropy at 298.15 K (vibrations below 60 cm^-1 counted as 60): 744.2 J/(mol K)
Rotational constants (GHz): 0.292, 0.093, 0.085